Calculated reaction enthalpies from bond strengths (isolated molecules, 298.15 K, bond dissociation enthalpies in kcal/mol, from a machine-learned potential, ±0.6 kcal/mol)

C#CCC(=O)OCCc1ccccc1 + methane, C -> toluene, Cc1ccccc1 + C#CCC(=O)OCC; broken C-C in C#CCC(=O)OCCc1ccccc1 104.0, C-H in methane, C 104.7; formed C-C in toluene, Cc1ccccc1 103.0, C-H in C#CCC(=O)OCC 102.8; ΔH 208.7 - 205.8 = 2.9 kcal/mol